**Deprotonation enthalpies (calculated, isolated molecules, 298.15 K, ±2 kJ/mol)**

NC(=O)C1CCCC1OS(=O)(=O)O

| ion formed | atom | deprotonation enthalpy (kJ/mol) |
| --- | --- | --- |
| NC(=O)C1CCCC1OS(=O)(=O)[O-] | O | 1279 |

NC(=O)C1CCCC1O[N+](=O)[O-]

| ion formed | atom | deprotonation enthalpy (kJ/mol) |
| --- | --- | --- |
| [NH-]C(=O)C1CCCC1O[N+](=O)[O-] | N | 1462 |

NC(=O)C1CCCC1[N+](=O)[O-]

| ion formed | atom | deprotonation enthalpy (kJ/mol) |
| --- | --- | --- |
| NC(=O)C1CCC[C-]1[N+](=O)[O-] | C | 1419 |
| [NH-]C(=O)C1CCCC1[N+](=O)[O-] | N | 1464 |
| NC(=O)[C-]1CCCC1[N+](=O)[O-] | C | 1489 |

NC1CCCC1Br

| ion formed | atom | deprotonation enthalpy (kJ/mol) |
| --- | --- | --- |
| [NH-]C1CCCC1Br | N | 1621 |

NC1CCCC1C(=O)O

| ion formed | atom | deprotonation enthalpy (kJ/mol) |
| --- | --- | --- |
| NC1CCCC1C(=O)[O-] | O | 1437 |
| NC1CCC[C-]1C(=O)O | C | 1524 |

NC1CCCC1C1CC1

| ion formed | atom | deprotonation enthalpy (kJ/mol) |
| --- | --- | --- |
| [NH-]C1CCCC1C1CC1 | N | 1646 |

NC1CCCC1C=O

| ion formed | atom | deprotonation enthalpy (kJ/mol) |
| --- | --- | --- |
| NC1CCC[C-]1C=O | C | 1503 |
| [NH-]C1CCCC1C=O | N | 1604 |

NC1CCCC1Cc1ccccc1

| ion formed | atom | deprotonation enthalpy (kJ/mol) |
| --- | --- | --- |
| [NH-]C1CCCC1Cc1ccccc1 | N | 1624 |

NC1CCCC1F

| ion formed | atom | deprotonation enthalpy (kJ/mol) |
| --- | --- | --- |
| [NH-]C1CCCC1F | N | 1623 |

NC1CCCC1N

| ion formed | atom | deprotonation enthalpy (kJ/mol) |
| --- | --- | --- |
| [NH-]C1CCCC1N | N | 1626 |

NC1CCCC1O

| ion formed | atom | deprotonation enthalpy (kJ/mol) |
| --- | --- | --- |
| NC1CCCC1[O-] | O | 1550 |

NC1CCCC1S

| ion formed | atom | deprotonation enthalpy (kJ/mol) |
| --- | --- | --- |
| NC1CCCC1[S-] | S | 1456 |